Bond dissociation enthalpy by substituent (computed, gas phase, 298.15 K, ±2 kJ/mol)

substituent  molecule                         product                             bond dissociation enthalpy (kJ/mol)
acetoxy      CC(=O)OCN(C)C(=O)C[N+](=O)[O-]   C[N]COC(C)=O + O=[C]C[N+](=O)[O-]   396
amino        CN(CN)C(=O)C[N+](=O)[O-]         C[N]CN + O=[C]C[N+](=O)[O-]         389
aminomethyl  CN(CCN)C(=O)C[N+](=O)[O-]        C[N]CCN + O=[C]C[N+](=O)[O-]        388
tert-butyl   CN(CC(C)(C)C)C(=O)C[N+](=O)[O-]  C[N]CC(C)(C)C + O=[C]C[N+](=O)[O-]  382
formyl       CN(CC=O)C(=O)C[N+](=O)[O-]       C[N]CC=O + O=[C]C[N+](=O)[O-]       386
fluoro       CN(CF)C(=O)C[N+](=O)[O-]         C[N]CF + O=[C]C[N+](=O)[O-]         387
acetamido    CC(=O)NCN(C)C(=O)C[N+](=O)[O-]   C[N]CNC(C)=O + O=[C]C[N+](=O)[O-]   396
mercapto     CN(CS)C(=O)C[N+](=O)[O-]         C[N]CS + O=[C]C[N+](=O)[O-]         390